## Calculated enthalpies of isomers (gas phase, 298.15 K, from a machine-learned potential, ±1.2 kJ/mol)

### C9H18FN3O5

| isomer | enthalpy above the lowest of these (kJ/mol) |
| --- | --- |
| CO[C@](O)(C[C@H]1[C@H](N)C[C@]1(F)C(=O)NCO)NO | 0.0 |
| CO[C@](O)(C[C@H]1[C@@H](N)C[C@]1(F)C(=O)NCO)NO | 6.1 |
| CO[C@](O)(C[C@H]1[C@@H](N)C[C@@]1(F)C(=O)NCO)NO | 7.5 |
| CO[C@](O)(C[C@@H]1[C@H](N)C[C@@]1(F)C(=O)NCO)NO | 20.7 |

### C14H14O

| isomer | enthalpy above the lowest of these (kJ/mol) |
| --- | --- |
| c1ccc(C[C@H]2C[C@H]2c2ccco2)cc1 | 0.0 |
| c1ccc(C[C@H]2C[C@@H]2c2ccco2)cc1 | 1.8 |

### C16H32FNSi

| isomer | enthalpy above the lowest of these (kJ/mol) |
| --- | --- |
| CC(C)C[Si](C)(C)[C@H]1C[C@H]2NCC[C@@H]2CCC[C@H]1F | 0.0 |
| CC(C)C[Si](C)(C)[C@H]1C[C@H]2NCC[C@H]2CCC[C@@H]1F | 5.0 |
| CC(C)C[Si](C)(C)[C@H]1C[C@H]2NCC[C@@H]2CCC[C@@H]1F | 5.4 |
| CC(C)C[Si](C)(C)[C@H]1C[C@H]2NCC[C@H]2CCC[C@H]1F | 17.7 |

### C15H20O

| isomer | enthalpy above the lowest of these (kJ/mol) |
| --- | --- |
| C=C[C@H](O/C=C\c1ccccc1)C(C)(C)C | 0.0 |
| C=C[C@H](O/C=C/c1ccccc1)C(C)(C)C | 5.0 |

### C4H10OS2

| isomer | enthalpy above the lowest of these (kJ/mol) |
| --- | --- |
| CCSSCCO | 0.0 |
| CCCSSCO | 3.4 |
| COCCSSC | 50.6 |

### C18H25N3O2

| isomer | enthalpy above the lowest of these (kJ/mol) |
| --- | --- |
| C#C[C@H]1CC[C@H]([C@H](O)[C@@H]2CCCC[C@H]2CO)c2nncnc2C1 | 0.0 |
| C#C[C@H]1CC[C@H]([C@@H](O)[C@@H]2CCCC[C@@H]2CO)c2nncnc2C1 | 2.7 |
| C#C[C@H]1CC[C@H]([C@@H](O)[C@H]2CCCC[C@H]2CO)c2nncnc2C1 | 5.9 |
| C#C[C@H]1CC[C@@H]([C@H](O)[C@H]2CCCC[C@H]2CO)c2nncnc2C1 | 9.6 |